Computed molecules in contact (isolated molecules, best geometry found, against the relaxed molecules far apart, ±0.004 eV):

pair	binding energy (eV)	closest contact
c1cc[nH]c1 with C#N	0.262	C···H 2.52 Å
OC(O)CCCl with OC=O	0.307	H···O 1.95 Å
CO[C@@H](O)CBr with CN(C)C	0.427	H···N 1.82 Å
CCCC=S with CCO	0.243	H···H 2.25 Å
CC(=O)S with C1CCOC1	0.319	H···O 1.91 Å
NCCCF with C1CCOC1	0.234	H···O 2.25 Å
COC[C@@H](N)O with CN(C)C	0.301	H···N 1.88 Å
O[C@@H]1C=CC1 with CC(=O)O	0.400	O···H 1.77 Å
ClN1CCCO1 with Fc1ccccc1	0.152	N···H 2.69 Å
O=c1cccc[nH]1 with O=c1cccc[nH]1	0.928	O···H 1.71 Å
C[N+](C)(C)C with OC=O	0.484	H···O 2.36 Å
c1cnc[nH]1 with COC	0.312	H···O 1.88 Å